**Bond dissociation enthalpies (computed, isolated molecules, 298.15 K, machine-learned potential, ±0.5 kcal/mol)**

CN(C)c1ccnc(O)n1:

bond,radicals formed,bond dissociation enthalpy (kcal/mol)
C-N,[CH3] + C[N]c1ccnc(O)n1,79.7
C-H,[CH2]N(C)c1ccnc(O)n1 + [H],91.5
C-N,C[N]C + Oc1n[c]ccn1,100.4
O-H,CN(C)c1ccnc([O])n1 + [H],103.1
C-H,CN(C)c1c[c]nc(O)n1 + [H],107.9
C-H,CN(C)c1[c]cnc(O)n1 + [H],114.1
C-O,CN(C)c1ccn[c]n1 + [OH],117.8

CN(C)c1ccnc([N+](=O)[O-])n1:

bond,radicals formed,bond dissociation enthalpy (kcal/mol)
C-N,CN(C)c1ccn[c]n1 + O=[N+][O-],65.4
C-N,[CH3] + C[N]c1ccnc([N+](=O)[O-])n1,82.1
C-H,[CH2]N(C)c1ccnc([N+](=O)[O-])n1 + [H],91.8
C-N,C[N]C + O=[N+]([O-])c1n[c]ccn1,103.8
C-H,CN(C)c1c[c]nc([N+](=O)[O-])n1 + [H],108.9
C-H,CN(C)c1[c]cnc([N+](=O)[O-])n1 + [H],113.7

CN(C)c1nccc(C(F)(F)F)n1:

bond,radicals formed,bond dissociation enthalpy (kcal/mol)
C-N,[CH3] + C[N]c1nccc(C(F)(F)F)n1,85.0
C-H,[CH2]N(C)c1nccc(C(F)(F)F)n1 + [H],91.4
C-C,CN(C)c1n[c]ccn1 + F[C](F)F,102.5
C-N,C[N]C + FC(F)(F)c1ccn[c]n1,105.4
C-H,CN(C)c1n[c]cc(C(F)(F)F)n1 + [H],106.2
C-H,CN(C)c1nc[c]c(C(F)(F)F)n1 + [H],117.2
C-F,CN(C)c1nccc([C](F)F)n1 + [F],119.1

CN(C)c1nccc(C2CC2)n1:

bond,radicals formed,bond dissociation enthalpy (kcal/mol)
C-N,[CH3] + C[N]c1nccc(C2CC2)n1,82.9
C-H,[CH2]N(C)c1nccc(C2CC2)n1 + [H],89.2
C-N,C[N]C + [c]1nccc(C2CC2)n1,100.6
C-H,CN(C)c1nccc([C]2CC2)n1 + [H],101.1
C-H,CN(C)c1n[c]cc(C2CC2)n1 + [H],104.1
C-H,CN(C)c1nccc(C2[CH]C2)n1 + [H],107.4
C-C,CN(C)c1n[c]ccn1 + [CH]1CC1,108.6
C-H,CN(C)c1nc[c]c(C2CC2)n1 + [H],113.9

CN(C)c1nccc(CO)n1:

bond,radicals formed,bond dissociation enthalpy (kcal/mol)
C-H,CN(C)c1nccc([CH]O)n1 + [H],79.8
C-N,[CH3] + C[N]c1nccc(CO)n1,82.9
C-O,[CH2]c1ccnc(N(C)C)n1 + [OH],85.9
C-H,[CH2]N(C)c1nccc(CO)n1 + [H],91.3
C-C,CN(C)c1n[c]ccn1 + [CH2]O,96.7
C-N,C[N]C + OCc1ccn[c]n1,103.7
C-H,CN(C)c1n[c]cc(CO)n1 + [H],106.3
O-H,CN(C)c1nccc(C[O])n1 + [H],106.7
C-H,CN(C)c1nc[c]c(CO)n1 + [H],115.9

CN(C)c1nccc(Cl)n1:

bond,radicals formed,bond dissociation enthalpy (kcal/mol)
C-N,[CH3] + C[N]c1nccc(Cl)n1,84.1
C-H,[CH2]N(C)c1nccc(Cl)n1 + [H],91.4
C-Cl,CN(C)c1n[c]ccn1 + [Cl],92.2
C-N,C[N]C + Clc1ccn[c]n1,104.8
C-H,CN(C)c1n[c]cc(Cl)n1 + [H],106.4
C-H,CN(C)c1nc[c]c(Cl)n1 + [H],117.2

COC(=O)c1ccnc(C(C)=O)n1:

bond,radicals formed,bond dissociation enthalpy (kcal/mol)
C-C,COC(=O)c1ccnc([C]=O)n1 + [CH3],86.7
C-O,[CH3] + CC(=O)c1nccc(C([O])=O)n1,89.3
C-C,COC(=O)c1ccn[c]n1 + C[C]=O,91.2
C-H,[CH2]C(=O)c1nccc(C(=O)OC)n1 + [H],95.4
C-C,CO[C]=O + CC(=O)c1n[c]ccn1,98.3
C-H,[CH2]OC(=O)c1ccnc(C(C)=O)n1 + [H],99.5
C-O,C[O] + CC(=O)c1nccc([C]=O)n1,102.0
C-H,COC(=O)c1c[c]nc(C(C)=O)n1 + [H],107.0
C-H,COC(=O)c1[c]cnc(C(C)=O)n1 + [H],116.3

COC(=O)c1ccnc(C(N)=O)n1:

bond,radicals formed,bond dissociation enthalpy (kcal/mol)
C-O,[CH3] + NC(=O)c1nccc(C([O])=O)n1,89.5
C-C,COC(=O)c1ccn[c]n1 + N[C]=O,96.7
C-C,CO[C]=O + NC(=O)c1n[c]ccn1,98.7
C-H,[CH2]OC(=O)c1ccnc(C(N)=O)n1 + [H],99.6
C-O,C[O] + NC(=O)c1nccc([C]=O)n1,102.1
C-N,COC(=O)c1ccnc([C]=O)n1 + [NH2],102.5
C-H,COC(=O)c1c[c]nc(C(N)=O)n1 + [H],107.3
N-H,COC(=O)c1ccnc(C([NH])=O)n1 + [H],115.8
C-H,COC(=O)c1[c]cnc(C(N)=O)n1 + [H],116.3